# Reaction energies, computed (isolated molecules, 298.15 K, ±3 kJ/mol)

| reaction | type | reaction enthalpy (kJ/mol) |
| --- | --- | --- |
| COC(N)NC(=O)c1nnsc1OC#N + O → COC(N)NC(=O)c1nnsc1OC(N)=O | addition of water to the C≡N bond | -210 |
| CC(=O)OCCl + ClCl → O=C(CCl)OCCl + Cl | chlorination of a saturated carbon | -98 |
| CCc1cc(N)on1 + ClCl → CC(Cl)c1cc(N)on1 + Cl | chlorination of a saturated carbon | -122 |
| CC(C)CC(=O)C=CCC#N + ClCl → CC(C)(Cl)CC(=O)C=CCC#N + Cl | chlorination of a saturated carbon | -132 |